Computed isomers (isolated molecules, 298.15 K, ±0.3 kcal/mol)

C15H21NOS:

isomer: relative enthalpy (kcal/mol)
- Cc1ccccc1/N=C/[C@@H]1[C@H](C)CCS[C@@]1(C)O: 0.0
- Cc1ccccc1/N=C/[C@@H]1[C@H](C)CCS[C@]1(C)O: 1.1
- Cc1ccccc1/N=C/[C@@H]1[C@@H](C)CCS[C@@]1(C)O: 2.6
- Cc1ccccc1/N=C\[C@@H]1[C@@H](C)CCS[C@@]1(C)O: 4.9

C5H10O3S:

- CSCC(=O)CC(O)O: 0.0
- CC(=O)C[C@@H](O)[S@@](C)=O: 16.3